# Conformers, calculated (isolated molecules, atoms numbered as in the SMILES, hydrogens last, machine-learned potential, ±0.4 kJ/mol)

## N#C[C@H]1CNCC[C@H]1S(N)(=O)=O

conformer,shape,relative energy (kJ/mol)
1,C7-C8-S9-N10 50°; C8-S9-N10-H22 96°; C2 on C3 axial; S9 on C8 equatorial,0.0
2,C7-C8-S9-N10 -158°; C8-S9-N10-H22 131°; C2 on C3 equatorial; S9 on C8 axial,9.7
3,C7-C8-S9-N10 -69°; C8-S9-N10-H22 121°; C2 on C3 axial; S9 on C8 equatorial,11.9
4,C7-C8-S9-N10 -60°; C8-S9-N10-H22 119°; C2 on C3 equatorial; S9 on C8 axial,21.2
5,C7-C8-S9-N10 99°; C8-S9-N10-H22 102°; C2 on C3 equatorial; S9 on C8 axial,22.2

## N#C[C@H]1CNCCCC[C@]1(NO)S(N)(=O)=O

conformer,shape,relative energy (kJ/mol)
1,C9-C10-N11-O12 71°; C10-N11-O12-H30 122°; C9-C10-S13-N14 173°; C10-S13-N14-H31 -54°,0.0
2,C9-C10-N11-O12 -60°; C10-N11-O12-H30 123°; C9-C10-S13-N14 152°; C10-S13-N14-H31 -117°,5.7
3,C9-C10-N11-O12 -173°; C10-N11-O12-H30 -135°; C9-C10-S13-N14 175°; C10-S13-N14-H31 72°; hydrogen bond N14-H···N1 2.27 Å; hydrogen bond N14-H···O12 2.28 Å,8.4
4,C9-C10-N11-O12 177°; C10-N11-O12-H30 58°; C9-C10-S13-N14 165°; C10-S13-N14-H31 -140°,9.4
5,C9-C10-N11-O12 -57°; C10-N11-O12-H30 125°; C9-C10-S13-N14 47°; C10-S13-N14-H31 -138°,15.8

## N#C[C@H]1CNCCCC[C@@]1(NO)S(N)(=O)=O

conformer,shape,relative energy (kJ/mol)
1,C9-C10-N11-O12 29°; C10-N11-O12-H30 84°; C9-C10-S13-N14 167°; C10-S13-N14-H31 101°; hydrogen bond N11-H···N5 1.99 Å; hydrogen bond O12-H···O15 2.05 Å,0.0
2,C9-C10-N11-O12 -65°; C10-N11-O12-H30 119°; C9-C10-S13-N14 -153°; C10-S13-N14-H31 -103°,1.9
3,C9-C10-N11-O12 173°; C10-N11-O12-H30 -113°; C9-C10-S13-N14 155°; C10-S13-N14-H31 108°; hydrogen bond N11-H···N5 2.06 Å,6.5
4,C9-C10-N11-O12 42°; C10-N11-O12-H30 56°; C9-C10-S13-N14 -73°; C10-S13-N14-H31 109°,10.5
5,C9-C10-N11-O12 -166°; C10-N11-O12-H30 98°; C9-C10-S13-N14 -80°; C10-S13-N14-H31 -111°; hydrogen bond O12-H···N5 2.02 Å,14.9

## N#C[C@H]1CNCCO[C@@H]1CCO

conformer,shape,relative energy (kJ/mol)
1,O8-C9-C10-C11 58°; C9-C10-C11-O12 -75°; C10-C11-O12-H26 44°; hydrogen bond O12-H···O8 2.01 Å,0.0
2,O8-C9-C10-C11 67°; C9-C10-C11-O12 59°; C10-C11-O12-H26 64°,3.0
3,O8-C9-C10-C11 62°; C9-C10-C11-O12 59°; C10-C11-O12-H26 179°,4.4
4,O8-C9-C10-C11 -34°; C9-C10-C11-O12 -47°; C10-C11-O12-H26 77°; hydrogen bond O12-H···O8 2.25 Å,7.5
5,O8-C9-C10-C11 67°; C9-C10-C11-O12 -178°; C10-C11-O12-H26 -64°,8.1